## Bonds broken and formed (computed, gas phase, 298.15 K, bond dissociation enthalpies in kcal/mol, from a machine-learned potential, ±0.5 kcal/mol)

CN(C)N1CCC(C(C)(C)C)C1 + methane (C) -> CC1CCN(N(C)C)C1 + isobutane (CC(C)C); broken C-C in CN(C)N1CCC(C(C)(C)C)C1 83.6, C-H in methane (C) 104.7; formed C-C in CC1CCN(N(C)C)C1 87.3, C-H in isobutane (CC(C)C) 96.8; ΔH 188.3 - 184.1 = 4.2 kcal/mol

CC(=O)P(C)C + chlorine (ClCl) -> chloromethane (CCl) + CP(C)C(=O)Cl; broken C-C in CC(=O)P(C)C 74.8, Cl-Cl in chlorine (ClCl) 57.8; formed C-Cl in chloromethane (CCl) 83.6, C-Cl in CP(C)C(=O)Cl 75.5; ΔH 132.6 - 159.1 = -26.5 kcal/mol